Conformers of CCC(=O)/N=C\CC#N (computed, isolated molecules, atoms numbered as in the SMILES, hydrogens last, ±0.1 kcal/mol):

conformer: shape | energy above the lowest (kcal/mol)
1: C1-C2-C3-O4 -3°; C2-C3-N5-C6 -120°; N5-C6-C7-C8 144° | 0.00
2: C1-C2-C3-O4 -2°; C2-C3-N5-C6 -119°; N5-C6-C7-C8 137° | 0.00
3: C1-C2-C3-O4 -117°; C2-C3-N5-C6 -112°; N5-C6-C7-C8 123° | 0.54
4: C1-C2-C3-O4 117°; C2-C3-N5-C6 115°; N5-C6-C7-C8 -124° | 0.55
5: C1-C2-C3-O4 96°; C2-C3-N5-C6 -126°; N5-C6-C7-C8 143° | 0.97

17
CCC(=O)/N=C\CC#N conformer 1, 0.00 kcal/mol
C -1.23 -2.34 0.94
C -0.02 -1.43 1.02
C 0.36 -0.84 -0.32
O -0.20 -1.09 -1.36
N 1.49 -0.01 -0.27
C 1.41 1.21 -0.60
C 0.15 1.93 -1.05
C 0.13 3.30 -0.57
N 0.15 4.39 -0.17
H -1.47 -2.74 1.92
H -1.04 -3.17 0.26
H -2.10 -1.81 0.56
H -0.18 -0.60 1.71
H 0.86 -1.95 1.40
H 2.31 1.81 -0.59
H -0.75 1.40 -0.72
H 0.13 1.94 -2.14

17
CCC(=O)/N=C\CC#N conformer 2, 0.00 kcal/mol
C -1.57 2.30 -0.24
C -0.19 1.68 -0.39
C 0.12 0.68 0.69
O -0.62 0.42 1.62
N 1.41 0.11 0.59
C 1.55 -1.14 0.42
C 0.44 -2.16 0.30
C 0.72 -3.11 -0.77
N 0.98 -3.85 -1.63
H -2.34 1.54 -0.27
H -1.74 3.02 -1.04
H -1.65 2.82 0.71
H -0.08 1.16 -1.35
H 0.60 2.43 -0.37
H 2.56 -1.53 0.38
H -0.53 -1.68 0.12
H 0.36 -2.70 1.24

17
CCC(=O)/N=C\CC#N conformer 3, 0.54 kcal/mol
C -1.01 -1.17 -1.06
C -1.83 -0.77 0.16
C -1.01 0.06 1.12
O -0.73 -0.28 2.25
N -0.63 1.32 0.61
C 0.58 1.59 0.36
C 1.76 0.65 0.52
C 2.47 0.51 -0.75
N 3.00 0.42 -1.77
H -1.62 -1.78 -1.73
H -0.67 -0.30 -1.62
H -0.14 -1.76 -0.78
H -2.17 -1.64 0.71
H -2.69 -0.18 -0.14
H 0.81 2.58 -0.01
H 1.45 -0.32 0.88
H 2.44 1.08 1.25

17
CCC(=O)/N=C\CC#N conformer 4, 0.55 kcal/mol
C -1.72 0.85 -0.11
C -1.32 0.30 -1.48
C -0.04 -0.48 -1.41
O 0.07 -1.66 -1.66
N 1.09 0.30 -1.07
C 1.72 0.12 0.02
C 1.38 -0.90 1.09
C 1.21 -0.24 2.38
N 1.08 0.32 3.38
H -1.86 0.04 0.61
H -0.97 1.53 0.28
H -2.66 1.39 -0.18
H -1.17 1.13 -2.18
H -2.08 -0.36 -1.88
H 2.59 0.74 0.21
H 2.21 -1.61 1.17
H 0.49 -1.46 0.84